Calculated positions (Å), a molecule relaxed and distorted. Atoms in the order of the SMILES, hydrogens last

CC(C)(C)[C@@H]1COC(=O)[C@@H]1[C@H]1CO1

0.531 eV higher:
C1: at (1.391, 0.728, -1.190)
C2: at (0.086, 1.248, -0.529)
C3: at (-1.076, 1.148, -1.531)
C4: at (0.328, 2.652, -0.052)
C5: at (-0.312, 0.431, 0.719)
C6: at (0.683, 0.387, 1.897)
O7: at (0.174, -0.670, 2.767)
C8: at (-0.592, -1.503, 2.109)
O9: at (-1.132, -2.468, 2.617)
C10: at (-0.720, -1.023, 0.674)
C11: at (0.127, -1.999, -0.118)
C12: at (-0.354, -3.221, -0.633)
O13: at (-0.172, -2.128, -1.563)
H14: at (1.632, 1.449, -1.954)
H15: at (2.198, 0.710, -0.507)
H16: at (1.256, -0.232, -1.644)
H17: at (-1.941, 1.529, -1.076)
H18: at (-0.822, 1.792, -2.333)
H19: at (-1.239, 0.174, -1.911)
H20: at (-0.559, 3.043, 0.424)
H21: at (1.186, 2.716, 0.621)
H22: at (0.520, 3.284, -0.914)
H23: at (-1.220, 0.929, 1.158)
H24: at (1.663, 0.120, 1.551)
H25: at (0.722, 1.280, 2.474)
H26: at (-1.791, -1.225, 0.312)
H27: at (1.188, -1.903, -0.007)
H28: at (0.292, -4.067, -0.813)
H29: at (-1.433, -3.501, -0.413)

Relaxed:
C1: at (1.368, 0.729, -1.184)
C2: at (0.091, 1.230, -0.506)
C3: at (-1.058, 1.183, -1.512)
C4: at (0.314, 2.681, -0.072)
C5: at (-0.324, 0.433, 0.744)
C6: at (0.684, 0.381, 1.889)
O7: at (0.211, -0.661, 2.763)
C8: at (-0.620, -1.493, 2.094)
O9: at (-1.132, -2.444, 2.607)
C10: at (-0.738, -1.042, 0.641)
C11: at (0.137, -1.960, -0.173)
C12: at (-0.393, -3.231, -0.652)
O13: at (-0.213, -2.122, -1.547)
H14: at (1.635, 1.424, -1.981)
H15: at (2.213, 0.693, -0.495)
H16: at (1.238, -0.250, -1.639)
H17: at (-1.981, 1.555, -1.063)
H18: at (-0.829, 1.811, -2.374)
H19: at (-1.228, 0.168, -1.868)
H20: at (-0.570, 3.084, 0.425)
H21: at (1.161, 2.772, 0.609)
H22: at (0.523, 3.303, -0.942)
H23: at (-1.206, 0.948, 1.142)
H24: at (1.689, 0.120, 1.556)
H25: at (0.729, 1.295, 2.474)
H26: at (-1.766, -1.174, 0.310)
H27: at (1.206, -1.893, 0.006)
H28: at (0.280, -4.061, -0.818)
H29: at (-1.423, -3.482, -0.436)